Computed conformers (gas phase, atoms numbered as in the SMILES, hydrogens last, ±0.4 kJ/mol)

CN(C)[C@H]1C[C@H](C(=O)O)CO1:

| conformer | shape | relative energy (kJ/mol) |
| --- | --- | --- |
| 1 | C1-N2-C4-C5 173°; C5-C6-C7-O8 -35°; C6-C7-O9-H22 177° | 0.00 |
| 2 | C1-N2-C4-C5 -68°; C5-C6-C7-O8 -3°; C6-C7-O9-H22 179° | 0.06 |
| 3 | C1-N2-C4-C5 70°; C5-C6-C7-O8 -13°; C6-C7-O9-H22 178° | 3.61 |
| 4 | C1-N2-C4-C5 70°; C5-C6-C7-O8 -110°; C6-C7-O9-H22 -179° | 4.13 |
| 5 | C1-N2-C4-C5 167°; C5-C6-C7-O8 -129°; C6-C7-O9-H22 178° | 5.66 |

CN(C)[C@H]1C[C@@H](C(=O)O)CO1:

| conformer | shape | relative energy (kJ/mol) |
| --- | --- | --- |
| 1 | C1-N2-C4-C5 76°; C5-C6-C7-O8 -127°; C6-C7-O9-H22 -1°; hydrogen bond O9-H···N2 1.75 Å | 0.00 |
| 2 | C1-N2-C4-C5 168°; C5-C6-C7-O8 -3°; C6-C7-O9-H22 180° | 8.60 |
| 3 | C1-N2-C4-C5 66°; C5-C6-C7-O8 -25°; C6-C7-O9-H22 178° | 9.38 |
| 4 | C1-N2-C4-C5 168°; C5-C6-C7-O8 42°; C6-C7-O9-H22 -178° | 9.69 |

C=C[C@H]1[C@H](C)[C@H](S)C[C@H](C)[C@@]1(O)N(C=O)C(=O)Nc1ccccc1:

| conformer | shape | relative energy (kJ/mol) |
| --- | --- | --- |
| 1 | C1-C2-C3-C4 -10°; C4-C6-S7-H34 -72°; C9-C11-O12-H41 175°; C9-C11-N13-C14 -159°; C11-N13-C14-O15 -5°; C2 on C3 axial; C5 on C4 axial; S7 on C6 equatorial; C10 on C9 equatorial; O12 on C11 axial; N13 on C11 equatorial; hydrogen bond O12-H···O15 1.85 Å | 0.00 |
| 2 | C1-C2-C3-C4 112°; C4-C6-S7-H34 58°; C9-C11-O12-H41 179°; C9-C11-N13-C14 -169°; C11-N13-C14-O15 8°; C2 on C3 axial; C5 on C4 axial; S7 on C6 equatorial; C10 on C9 equatorial; O12 on C11 axial; N13 on C11 equatorial; hydrogen bond O12-H···O15 1.93 Å | 0.00 |
| 3 | C1-C2-C3-C4 143°; C4-C6-S7-H34 -59°; C9-C11-O12-H41 61°; C9-C11-N13-C14 116°; C11-N13-C14-O15 -177°; C2 on C3 equatorial; C5 on C4 equatorial; S7 on C6 axial; C10 on C9 axial; O12 on C11 equatorial; N13 on C11 axial; hydrogen bond O12-H···O17 1.82 Å; hydrogen bond N18-H···O15 1.73 Å | 14.50 |
| 4 | C1-C2-C3-C4 123°; C4-C6-S7-H34 69°; C9-C11-O12-H41 167°; C9-C11-N13-C14 -153°; C11-N13-C14-O15 6°; hydrogen bond O12-H···O15 1.82 Å | 15.96 |
| 5 | C1-C2-C3-C4 124°; C4-C6-S7-H34 -163°; C9-C11-O12-H41 178°; C9-C11-N13-C14 62°; C11-N13-C14-O15 -3°; hydrogen bond O12-H···O17 2.00 Å | 22.46 |